## Calculated tautomers (isolated molecules, 298.15 K, machine-learned potential, ±0.5 kcal/mol)

tautomer A: tautomer B, ΔH (A to B) (kcal/mol), ΔG (A to B) (kcal/mol)
- CC(=O)OCC(C)CC(F)(F)F: C=C(O)OCC(C)CC(F)(F)F, 26.2, 26.5
- CCCNC(=O)c1cccc(C#N)c1: CCCN=C(O)c1cccc(C#N)c1, 13.0, 13.2
- O=C(CC1CC1)Nc1ccccc1: OC(CC1CC1)=Nc1ccccc1, 10.9, 11.0
- O=C(CC1CC1)Nc1ccccc1: OC(=CC1CC1)Nc1ccccc1, 23.0, 23.1
- CC(=O)OC(C)N=[N+]=[N-]: C=C(O)OC(C)N=[N+]=[N-], 26.3, 26.8
- CC(=O)C(O)C(=O)CO: CC(O)C(O)C(=O)C=O, 10.1, 9.7
- CC(=O)C(O)C(=O)CO: CC(=O)C(O)=C(O)CO, 2.7, 2.8
- CC(=O)C(O)C(=O)CO: CC(=O)C(=O)C(O)CO, 3.6, 2.8
- CC(=O)C(O)C(=O)CO: C=C(O)C(O)=C(O)CO, 19.5, 20.0
- CC(=O)CC(O)CC(=O)N=[N+]=[N-]: C=C(O)CC(O)CC(=O)N=[N+]=[N-], 12.9, 13.9
- CC(=O)CC(O)CC(=O)N=[N+]=[N-]: C=C(O)CC(O)C=C(O)N=[N+]=[N-], 29.4, 30.3
- CC(=O)CC(O)CC(=O)N=[N+]=[N-]: CC(=O)CC(O)C=C(O)N=[N+]=[N-], 16.2, 16.6
- CC(=O)CC(O)CC(=O)N=[N+]=[N-]: CC(O)=CC(O)CC(=O)N=[N+]=[N-], 8.6, 9.4
- COCCCC[N+](=O)[O-]: COCCCC=[N+]([O-])O, 11.8, 11.3
- CC=CCC(=O)OC: CC=CC=C(O)OC, 20.3, 20.6
- CC(=O)C1CC(N)CCC1=O: CC(O)=C1CC(N)CCC1=O, -1.7, -1.3
- CC(=O)C1CC(N)CCC1=O: C=C(O)C1=C(O)CCC(N)C1, 15.2, 16.0
- CC(=O)C1CC(N)CCC1=O: CC(O)=C1CC(N)CC=C1O, 14.9, 15.1
- CC(=O)C1CC(N)CCC1=O: CC(=O)C1=C(O)CCC(N)C1, -3.2, -2.3
- COCCC(=O)C=CBr: COCC=C(O)C=CBr, 5.1, 5.8
- COC1CCC(=O)C(NC(C)=O)C1: COC1CC=C(O)C(N=C(C)O)C1, 25.9, 26.2
- COC1CCC(=O)C(NC(C)=O)C1: COC1CC=C(O)C(NC(C)=O)C1, 11.4, 11.3
- COC1CCC(=O)C(NC(C)=O)C1: C=C(O)NC1CC(OC)CCC1=O, 26.4, 26.8
- COC1CCC(=O)C(NC(C)=O)C1: COC1CCC(=O)C(N=C(C)O)C1, 16.1, 16.3
- O=C1CC(S)CN1CO: OCN1CC(S)C=C1O, 25.3, 25.9